# Computed conformers (isolated molecules, atoms numbered as in the SMILES, hydrogens last, machine-learned potential, ±0.1 kcal/mol)

## NC(=O)N1CCc2nnc(NO)nc2C1

conformer: shape | ΔE (kcal/mol)
1: H16-N1-C2-O3 -12°; N1-C2-N4-C5 176°; N9-C10-N11-O12 -17°; C10-N11-O12-H23 12°; hydrogen bond O12-H···N9 1.95 Å | 0.00
2: H16-N1-C2-O3 144°; N1-C2-N4-C5 -177°; N9-C10-N11-O12 -17°; C10-N11-O12-H23 12°; hydrogen bond O12-H···N9 1.95 Å | 0.03
3: H16-N1-C2-O3 12°; N1-C2-N4-C5 -26°; N9-C10-N11-O12 18°; C10-N11-O12-H23 -14°; hydrogen bond O12-H···N9 1.95 Å | 0.45
4: H16-N1-C2-O3 -148°; N1-C2-N4-C5 27°; N9-C10-N11-O12 162°; C10-N11-O12-H23 15°; hydrogen bond O12-H···N13 1.99 Å | 0.92
5: H16-N1-C2-O3 -11°; N1-C2-N4-C5 177°; N9-C10-N11-O12 -161°; C10-N11-O12-H23 -20°; hydrogen bond O12-H···N13 2.00 Å | 1.02

## C#C[C@@H]1CCC[C@@H]1Br

conformer: shape; ΔE (kcal/mol)
1: differs in other angles; 0.00
2: differs in other angles; 0.82

## C#C[C@@H]1CCC[C@H]1Br

1: differs in other angles; 0.00
2: differs in other angles; 0.85
3: differs in other angles; 1.10